# Computed bond strengths (gas phase, 298.15 K, machine-learned potential, ±0.03 eV)

## C#Cc1cc2ccc(C(C)C)cc2o1

bond,radicals formed,bond dissociation enthalpy (eV)
C-C,[C]#C + CC(C)c1ccc2c[c]oc2c1,6.344
C-C,C#Cc1cc2cc[c]cc2o1 + C[CH]C,4.386
C-C,C#Cc1cc2ccc([CH]C)cc2o1 + [CH3],3.262
C-H,[C]#Cc1cc2ccc(C(C)C)cc2o1 + [H],5.408
C-H,C#Cc1[c]c2ccc(C(C)C)cc2o1 + [H],5.227
C-H,C#Cc1cc2[c]cc(C(C)C)cc2o1 + [H],4.915
C-H,C#Cc1cc2c[c]c(C(C)C)cc2o1 + [H],4.882
C-H,C#Cc1cc2ccc([C](C)C)cc2o1 + [H],3.724
C-H,C#Cc1cc2ccc(C([CH2])C)cc2o1 + [H],4.404
C-H,C#Cc1cc2ccc(C(C)C)[c]c2o1 + [H],4.973

## N#Cc1cccc(C(=O)OCC=O)c1

bond,radicals formed,bond dissociation enthalpy (eV)
C-C,[C]#N + O=CCOC(=O)c1c[c]ccc1,5.769
C-C,N#Cc1c[c]ccc1 + O=[C]OCC=O,4.726
C-O,N#Cc1cccc([C]=O)c1 + [O]CC=O,4.380
C-O,N#Cc1cccc(C([O])=O)c1 + [CH2]C=O,3.519
C-C,[CH2]OC(=O)c1cccc(C#N)c1 + [CH]=O,3.498
C-H,N#Cc1[c]ccc(C(=O)OCC=O)c1 + [H],4.974
C-H,N#Cc1c[c]cc(C(=O)OCC=O)c1 + [H],4.933
C-H,N#Cc1cc[c]c(C(=O)OCC=O)c1 + [H],4.964
C-H,N#Cc1cccc(C(=O)O[CH]C=O)c1 + [H],3.855
C-H,N#Cc1cccc(C(=O)OC[C]=O)c1 + [H],3.891
C-H,N#Cc1[c]c(C(=O)OCC=O)ccc1 + [H],5.014